## Calculated geometry (isolated molecules, Å, at the energy minimum)

21
C11H7N3
C 2.76 1.14 1.56
C -0.80 -1.17 -1.01
N -1.95 0.73 -0.09
C 0.42 -1.91 -1.16
H 2.48 -2.03 -0.64
N 2.75 0.05 0.82
H -3.94 0.84 -0.59
N -1.91 -1.62 -1.64
C -3.02 0.27 -0.70
H -0.46 2.19 1.34
H -3.90 -1.25 -1.96
C 1.55 -1.49 -0.55
C 0.39 0.45 0.41
H 1.72 2.83 2.41
H 0.39 -2.81 -1.76
C 1.57 -0.30 0.25
C 1.63 1.96 1.79
H 3.71 1.40 2.01
C 0.44 1.61 1.21
C -3.00 -0.90 -1.47
C -0.82 0.01 -0.24
SMILES: c1cnc2ccc3nccnc3c2c1

16
C8H6N2
H 0.81 2.72 -2.30
N -1.83 -0.09 0.07
C -1.85 -1.10 0.92
H -2.83 -1.45 1.21
C 1.82 0.38 -0.30
C 0.60 -0.18 0.16
C -0.69 -1.72 1.45
C -0.61 0.37 -0.31
H -0.80 -2.55 2.13
C 0.54 -1.26 1.07
H 1.45 -1.70 1.44
C -0.52 1.45 -1.22
H 2.75 -0.03 0.05
N 1.89 1.38 -1.15
H -1.43 1.89 -1.61
C 0.71 1.90 -1.60
SMILES: c1cnc2ccncc2c1

15
C7H5N3
N -0.62 -1.12 -1.57
H 0.73 -1.85 1.97
C -0.11 2.25 -0.36
N 0.55 0.73 1.41
C -0.01 -2.60 0.09
H -0.82 1.39 -2.20
C 0.22 -0.29 0.57
C -0.44 1.23 -1.20
C 0.35 -1.63 0.98
H 0.07 -3.65 0.33
C 0.39 1.95 0.93
H 0.65 2.76 1.60
N -0.48 -2.35 -1.16
H -0.21 3.28 -0.66
C -0.28 -0.10 -0.73
SMILES: c1cnc2ccnnc2c1

28
C13H10N4S
C -2.55 -0.98 -0.36
C -2.09 0.26 1.65
C -3.40 0.65 1.64
H -2.82 -2.14 -2.16
C -2.10 -1.84 -1.41
C -4.25 0.20 0.60
H -5.28 0.50 0.58
H 1.66 -1.32 1.35
C 2.32 1.04 0.03
C -1.62 -0.59 0.62
C 0.77 -0.71 1.50
N -3.85 -0.59 -0.37
H -1.42 0.60 2.43
H 1.02 -2.27 -0.67
H 3.96 3.17 -1.99
N 2.72 -0.10 -0.51
C 3.55 -0.00 -1.56
S 1.27 1.03 1.43
H -3.80 1.30 2.40
H 3.86 -0.94 -2.00
H 0.43 -0.85 2.52
N 4.01 1.11 -2.12
N -0.88 -2.29 -1.51
H 2.40 3.21 -0.03
C 3.60 2.25 -1.55
C 0.01 -1.90 -0.55
C -0.29 -1.07 0.50
C 2.74 2.28 -0.47
SMILES: c1cnc2cncc(CSc3ccncn3)c2c1

14
C6H4N4
C -0.75 0.29 0.22
C -0.22 -0.47 -1.96
C 0.86 0.27 1.95
C 0.56 -0.00 0.60
N -1.29 1.03 2.34
H -0.45 -0.69 -2.99
C -1.15 0.05 -1.11
N -0.02 0.76 2.78
N 1.49 -0.52 -0.24
N -1.65 0.81 1.12
H -2.17 0.27 -1.41
H 1.83 -1.15 -2.15
H 1.85 0.08 2.34
C 1.09 -0.74 -1.48
SMILES: c1cnc2cnnnc2c1

13
C6H4N2S
H -0.82 2.56 -1.22
H 1.44 1.54 -1.52
N 1.55 -2.32 0.78
C -0.57 1.62 -0.75
C 0.68 1.06 -0.92
C -1.54 0.97 0.04
H -2.51 1.42 0.17
C -0.12 -0.73 0.49
C 0.33 -1.97 1.06
N -1.34 -0.18 0.66
H -0.28 -2.60 1.69
S 2.28 -1.19 -0.21
C 0.91 -0.16 -0.27
SMILES: c1cnc2cnsc2c1